# Reaction enthalpies from bond strengths (calculated, isolated molecules, 298.15 K, bond dissociation enthalpies in kcal/mol, ±0.5 kcal/mol)

COCS(=O)(=O)NCCl + ClCl → Cl + COCS(=O)(=O)NC(Cl)Cl: ΔH -26.7 kcal/mol
  broken: H-C in COCS(=O)(=O)NCCl 95.2, Cl-Cl in ClCl 57.8
  formed: H-Cl in Cl 103.0, C-Cl in COCS(=O)(=O)NC(Cl)Cl 76.7

COCS(=O)(=O)NCN + Cl → COCS(=O)(=O)NC(N)Cl + [H][H]: ΔH 14.4 kcal/mol
  broken: C-H in COCS(=O)(=O)NCN 93.7, Cl-H in Cl 103.0
  formed: C-Cl in COCS(=O)(=O)NC(N)Cl 78.2, H-H in [H][H] 104.1